Proton affinities, calculated (isolated molecules, 298.15 K, machine-learned potential, ±0.02 eV)

COP(OC)OCc1ccc(C)cc1:

| ion formed | atom | proton affinity (eV) |
| --- | --- | --- |
| CO[PH+](OC)OCc1ccc(C)cc1 | P | 9.956 |
| COP(OCc1ccc(C)cc1)[OH+]C | O | 8.979 |
| COP(OC)[OH+]Cc1ccc(C)cc1 | O | 8.783 |

CC(=O)CC(=O)NCOC(C)=O:

| ion formed | atom | proton affinity (eV) |
| --- | --- | --- |
| CC(=O)CC(=[OH+])NCOC(C)=O | O | 9.584 |

COP(=O)(O)OCc1ccc(N)cc1:

| ion formed | atom | proton affinity (eV) |
| --- | --- | --- |
| COP(O)(=[OH+])OCc1ccc(N)cc1 | O | 9.503 |
| COP(=O)(O)OCc1ccc([NH3+])cc1 | N | 9.130 |
| C[OH+]P(=O)(O)OCc1ccc(N)cc1 | O | 8.403 |
| COP(=O)([OH2+])OCc1ccc(N)cc1 | O | 8.206 |

CC(CCCO)C(N)=O:

| ion formed | atom | proton affinity (eV) |
| --- | --- | --- |
| CC(CCCO)C(N)=[OH+] | O | 9.790 |